Conformers, computed (isolated molecules, atoms numbered as in the SMILES, hydrogens last, ±0.4 kJ/mol)

CO[C@@H]1CC[C@H](C(C)C)C1=O

conformer	shape	relative energy (kJ/mol)
1	C1-O2-C3-C4 -174°; C5-C6-C7-C8 65°	0.0
2	C1-O2-C3-C4 -175°; C5-C6-C7-C8 -74°	2.8
3	C1-O2-C3-C4 -173°; C5-C6-C7-C8 49°	4.1
4	C1-O2-C3-C4 -163°; C5-C6-C7-C8 -64°	8.9
5	C1-O2-C3-C4 -81°; C5-C6-C7-C8 -59°	9.9

CN(C)c1cccc(CBr)c1

conformer	shape	relative energy (kJ/mol)
1	C1-N2-C4-C5 -164°; C7-C8-C9-Br10 95°	0.0
2	C1-N2-C4-C5 164°; C7-C8-C9-Br10 91°	0.3

C=C(C)c1ccc(-c2cccs2)o1

conformer	shape	relative energy (kJ/mol)
1	C1-C2-C4-C5 -180°; C6-C7-C8-C9 180°	0.0
2	C1-C2-C4-C5 180°; C6-C7-C8-C9 0°	1.0
3	C1-C2-C4-C5 0°; C6-C7-C8-C9 -180°	6.5

NS(=O)(=O)[C@@H]1C[C@@H]2[C@H]3NCC[C@@H]3N[C@@H]2C1

conformer	shape	relative energy (kJ/mol)
1	H16-N1-S2-O3 6°; N1-S2-C5-C6 -179°	0.0
2	H16-N1-S2-O3 3°; N1-S2-C5-C6 -63°	0.1
3	H16-N1-S2-O3 1°; N1-S2-C5-C6 -61°	2.9
4	H16-N1-S2-O3 -9°; N1-S2-C5-C6 -170°; hydrogen bond N13-H···O3 2.21 Å	3.1
5	H16-N1-S2-O3 129°; N1-S2-C5-C6 -179°	4.0

C[S@@](=O)[P@@H]CC1CC1

conformer	shape	relative energy (kJ/mol)
1	C1-S2-P4-C5 -157°; S2-P4-C5-C6 -77°; P4-C5-C6-C7 160°	0.0
2	C1-S2-P4-C5 -162°; S2-P4-C5-C6 160°; P4-C5-C6-C7 -84°	3.3
3	C1-S2-P4-C5 -161°; S2-P4-C5-C6 -75°; P4-C5-C6-C7 -78°	3.8
4	C1-S2-P4-C5 -163°; S2-P4-C5-C6 158°; P4-C5-C6-C7 149°	5.2

C[S@@](=O)[P@H]CC1CC1

conformer	shape	relative energy (kJ/mol)
1	C1-S2-P4-C5 -80°; S2-P4-C5-C6 -143°; P4-C5-C6-C7 82°	0.0
2	C1-S2-P4-C5 -86°; S2-P4-C5-C6 -79°; P4-C5-C6-C7 -152°	4.5
3	C1-S2-P4-C5 -170°; S2-P4-C5-C6 -59°; P4-C5-C6-C7 161°	4.9
4	C1-S2-P4-C5 -170°; S2-P4-C5-C6 -58°; P4-C5-C6-C7 -150°	7.5
5	C1-S2-P4-C5 -178°; S2-P4-C5-C6 -171°; P4-C5-C6-C7 -78°	9.9